Conformers, calculated (isolated molecules, atoms numbered as in the SMILES, hydrogens last, from a machine-learned potential, ±0.1 kcal/mol)

NC(=O)[C@H]1CCN[C@@H]1C(=O)Nc1ccncc1

conformer: shape, energy above the lowest (kcal/mol)
1: H18-N1-C2-O3 -5°; N1-C2-C4-C5 172°; N7-C8-C9-O10 -171°; C8-C9-N11-C12 -180°; C9-N11-C12-C13 -3°; hydrogen bond N1-H···O10 2.07 Å; hydrogen bond N11-H···N7 2.05 Å, 0.00
2: H18-N1-C2-O3 -7°; N1-C2-C4-C5 179°; N7-C8-C9-O10 172°; C8-C9-N11-C12 -176°; C9-N11-C12-C13 -1°; hydrogen bond N1-H···O10 2.10 Å; hydrogen bond N11-H···N7 2.09 Å, 1.20
3: H18-N1-C2-O3 1°; N1-C2-C4-C5 19°; N7-C8-C9-O10 -2°; C8-C9-N11-C12 180°; C9-N11-C12-C13 0°; hydrogen bond N7-H···O10 2.22 Å; hydrogen bond N11-H···O3 1.90 Å, 2.43
4: H18-N1-C2-O3 -5°; N1-C2-C4-C5 171°; N7-C8-C9-O10 -151°; C8-C9-N11-C12 178°; C9-N11-C12-C13 3°; hydrogen bond N1-H···O10 2.05 Å, 3.51

NC(=O)[C@H]1CCN[C@H]1[C@H](O)c1c2ccccc2nc2ocnc12

1: H24-N1-C2-O3 10°; N1-C2-C4-C5 -38°; N7-C8-C9-O10 55°; C8-C9-O10-H34 -71°; C8-C9-C11-C12 -80°; hydrogen bond N1-H···O10 2.10 Å; hydrogen bond O10-H···N22 2.10 Å, 0.00
2: H24-N1-C2-O3 159°; N1-C2-C4-C5 -48°; N7-C8-C9-O10 45°; C8-C9-O10-H34 -39°; C8-C9-C11-C12 -170°; hydrogen bond N1-H···O10 2.06 Å; hydrogen bond N7-H···N22 2.19 Å; hydrogen bond O10-H···N7 2.00 Å, 0.10
3: H24-N1-C2-O3 10°; N1-C2-C4-C5 -37°; N7-C8-C9-O10 62°; C8-C9-O10-H34 -84°; C8-C9-C11-C12 -80°; hydrogen bond N1-H···O10 2.11 Å; hydrogen bond O10-H···N22 1.95 Å, 1.12
4: H24-N1-C2-O3 -5°; N1-C2-C4-C5 142°; N7-C8-C9-O10 -56°; C8-C9-O10-H34 34°; C8-C9-C11-C12 -160°; hydrogen bond O10-H···N7 2.20 Å, 1.41

NC(=O)[C@H]1CCN[C@H]1[C@@H](O)c1c2ccccc2nc2ocnc12

1: H24-N1-C2-O3 11°; N1-C2-C4-C5 -39°; N7-C8-C9-O10 174°; C8-C9-O10-H34 -76°; C8-C9-C11-C12 -72°; hydrogen bond O10-H···O3 2.11 Å, 0.00
2: H24-N1-C2-O3 -180°; N1-C2-C4-C5 -68°; N7-C8-C9-O10 179°; C8-C9-O10-H34 71°; C8-C9-C11-C12 96°; hydrogen bond N1-H···N7 2.11 Å; hydrogen bond O10-H···N22 2.09 Å, 1.47
3: H24-N1-C2-O3 12°; N1-C2-C4-C5 -59°; N7-C8-C9-O10 50°; C8-C9-O10-H34 -40°; C8-C9-C11-C12 -161°; hydrogen bond N1-H···O10 1.96 Å; hydrogen bond O10-H···N7 1.98 Å, 2.94